Conformers, computed (isolated molecules, atoms numbered as in the SMILES, hydrogens last, from a machine-learned potential, ±0.4 kJ/mol)

C#C[C@@]1(C)CC[C@H](S(=O)(=O)Nc2cc(/C=N\O)sn2)O1

conformer: shape | energy above the lowest (kJ/mol)
1: C6-C7-S8-O9 74°; C7-S8-N11-C12 -62°; S8-N11-C12-C13 -43°; C13-C14-C15-N16 180°; C15-N16-O17-H33 180° | 0.00
2: C6-C7-S8-O9 173°; C7-S8-N11-C12 70°; S8-N11-C12-C13 41°; C13-C14-C15-N16 -180°; C15-N16-O17-H33 -180° | 4.62
3: C6-C7-S8-O9 75°; C7-S8-N11-C12 -61°; S8-N11-C12-C13 -38°; C13-C14-C15-N16 2°; C15-N16-O17-H33 -180° | 10.47
4: C6-C7-S8-O9 78°; C7-S8-N11-C12 -166°; S8-N11-C12-C13 47°; C13-C14-C15-N16 180°; C15-N16-O17-H33 180° | 11.96
5: C6-C7-S8-O9 -44°; C7-S8-N11-C12 62°; S8-N11-C12-C13 42°; C13-C14-C15-N16 180°; C15-N16-O17-H33 -180° | 12.19

C#C[C@@]1(C)CC[C@H]1OC=O

1: C6-C7-O8-C9 -179°; C7-O8-C9-O10 1° | 0.00
2: C6-C7-O8-C9 -76°; C7-O8-C9-O10 0° | 4.67
3: C6-C7-O8-C9 -173°; C7-O8-C9-O10 3° | 6.85
4: C6-C7-O8-C9 -82°; C7-O8-C9-O10 0° | 10.90
5: C6-C7-O8-C9 43°; C7-O8-C9-O10 -2° | 20.86

C#C[C@@]1(C)CCCCN1

1: C2 on C3 equatorial; C4 on C3 axial | 0.00
2: differs in other angles | 9.81
3: differs in other angles | 12.43
4: differs in other angles | 17.70
5: differs in other angles | 20.63

C#C[C@@]1(C)CCCSC[C@H]1C(=O)OC

1: C9-C10-C11-O12 50°; C10-C11-O13-C14 -180° | 0.00
2: C9-C10-C11-O12 -125°; C10-C11-O13-C14 179° | 1.08
3: C9-C10-C11-O12 37°; C10-C11-O13-C14 -180° | 5.10
4: C9-C10-C11-O12 16°; C10-C11-O13-C14 -177° | 5.60

C#C[C@@]1(C)N[C@@H]2NCC[C@H]21

conformer: shape; energy above the lowest (kJ/mol)
1: differs in other angles; 0.00
2: differs in other angles; 0.48
3: differs in other angles; 25.65

C#C[C@@]1(C)NCC[C@@H]2CC[C@@H](F)C[C@H]2[C@@H]1S(N)(=O)=O

conformer: shape | energy above the lowest (kJ/mol)
1: C14-C15-S16-N17 50°; C15-S16-N17-H39 -115°; C7 on C8 equatorial; F12 on C11 equatorial; C15 on C14 equatorial | 0.00
2: C14-C15-S16-N17 148°; C15-S16-N17-H39 109°; C7 on C8 equatorial; F12 on C11 equatorial; C15 on C14 equatorial; hydrogen bond N5-H···O18 2.16 Å | 0.89
3: C14-C15-S16-N17 -85°; C15-S16-N17-H39 113°; C7 on C8 equatorial; F12 on C11 equatorial; C15 on C14 equatorial | 10.43
4: C14-C15-S16-N17 71°; C15-S16-N17-H39 -111°; C7 on C8 equatorial; F12 on C11 equatorial; C15 on C14 equatorial | 15.83
5: C14-C15-S16-N17 152°; C15-S16-N17-H39 -130°; hydrogen bond N5-H···O19 2.20 Å | 22.39